Computed bonds broken and formed (gas phase, 298.15 K, bond dissociation enthalpies in kJ/mol, from a machine-learned potential, ±2 kJ/mol)

COC(=O)C(O)C=Cc1ccncc1 + chlorine (ClCl) → COC(=O)C(O)(Cl)C=Cc1ccncc1 + hydrogen chloride (Cl)
Broken: C-H in COC(=O)C(O)C=Cc1ccncc1 290.8, Cl-Cl in chlorine (ClCl) 242.0
Formed: C-Cl in COC(=O)C(O)(Cl)C=Cc1ccncc1 230.9, H-Cl in hydrogen chloride (Cl) 431.1
ΔH = 532.8 - 662.0 = -129.2 kJ/mol

COC(=O)C=CC(O)S(C)(=O)=O + chloromethane (CCl) → CC(O)S(C)(=O)=O + COC(=O)C=CCl
Broken: C-C in COC(=O)C=CC(O)S(C)(=O)=O 410.4, C-Cl in chloromethane (CCl) 349.7
Formed: C-C in CC(O)S(C)(=O)=O 363.0, C-Cl in COC(=O)C=CCl 401.1
ΔH = 760.1 - 764.1 = -4.0 kJ/mol

COC(=O)C=CC(O)SC + hydrogen chloride (Cl) → COC(=O)C=CC(O)SCCl + hydrogen ([H][H])
Broken: C-H in COC(=O)C=CC(O)SC 401.5, Cl-H in hydrogen chloride (Cl) 431.1
Formed: C-Cl in COC(=O)C=CC(O)SCCl 316.4, H-H in hydrogen ([H][H]) 435.4
ΔH = 832.6 - 751.8 = 80.8 kJ/mol

COC(O)C=CCN + methane (C) → ethylamine (CCN) + C=CC(O)OC
Broken: C-C in COC(O)C=CCN 396.5, C-H in methane (C) 438.0
Formed: C-C in ethylamine (CCN) 345.1, C-H in C=CC(O)OC 467.5
ΔH = 834.5 - 812.6 = 21.9 kJ/mol